Bonds broken and formed (calculated, gas phase, 298.15 K, bond dissociation enthalpies in kcal/mol, from a machine-learned potential, ±0.4 kcal/mol)

FCC1=CCCC1 + hydrogen, [H][H] -> fluoromethane, CF + C1=CCCC1; broken C-C in FCC1=CCCC1 106.3, H-H in hydrogen, [H][H] 104.1; formed C-H in fluoromethane, CF 101.0, C-H in C1=CCCC1 113.8; ΔH 210.4 - 214.8 = -4.4 kcal/mol